**Computed conformers (gas phase, atoms numbered as in the SMILES, hydrogens last, machine-learned potential, ±0.004 eV)**

CC(=O)CNc1cccc(S)c1:

| conformer | shape | ΔE (eV) |
| --- | --- | --- |
| 1 | C1-C2-C4-N5 170°; C2-C4-N5-C6 160°; C4-N5-C6-C7 -162°; C9-C10-S11-H22 1° | 0.000 |
| 2 | C1-C2-C4-N5 171°; C2-C4-N5-C6 159°; C4-N5-C6-C7 21°; C9-C10-S11-H22 178° | 0.011 |
| 3 | C1-C2-C4-N5 -170°; C2-C4-N5-C6 -161°; C4-N5-C6-C7 162°; C9-C10-S11-H22 168° | 0.012 |
| 4 | C1-C2-C4-N5 30°; C2-C4-N5-C6 77°; C4-N5-C6-C7 167°; C9-C10-S11-H22 175° | 0.063 |

CCC[Si](C)(C)c1nnn(C(=O)Nc2cnc(Cl)nn2)n1:

| conformer | shape | ΔE (eV) |
| --- | --- | --- |
| 1 | C1-C2-C3-Si4 -177°; C2-C3-Si4-C5 -54°; C3-Si4-C7-N8 61°; N9-N10-C11-O12 1°; N10-C11-N13-C14 180° | 0.000 |
| 2 | C1-C2-C3-Si4 -179°; C2-C3-Si4-C5 -57°; C3-Si4-C7-N8 34°; N9-N10-C11-O12 -1°; N10-C11-N13-C14 -179° | 0.003 |
| 3 | C1-C2-C3-Si4 -180°; C2-C3-Si4-C5 -175°; C3-Si4-C7-N8 92°; N9-N10-C11-O12 -179°; N10-C11-N13-C14 -180° | 0.013 |
| 4 | C1-C2-C3-Si4 -179°; C2-C3-Si4-C5 -57°; C3-Si4-C7-N8 -119°; N9-N10-C11-O12 -1°; N10-C11-N13-C14 179° | 0.015 |
| 5 | C1-C2-C3-Si4 -179°; C2-C3-Si4-C5 67°; C3-Si4-C7-N8 45°; N9-N10-C11-O12 179°; N10-C11-N13-C14 -180° | 0.024 |

COCCSSC[S@@](C)=O:

| conformer | shape | ΔE (eV) |
| --- | --- | --- |
| 1 | C1-O2-C3-C4 81°; O2-C3-C4-S5 -178°; C3-C4-S5-S6 68°; C4-S5-S6-C7 89°; S5-S6-C7-S8 -98° | 0.000 |
| 2 | C1-O2-C3-C4 -176°; O2-C3-C4-S5 66°; C3-C4-S5-S6 64°; C4-S5-S6-C7 86°; S5-S6-C7-S8 -99° | 0.008 |
| 3 | C1-O2-C3-C4 178°; O2-C3-C4-S5 -73°; C3-C4-S5-S6 75°; C4-S5-S6-C7 87°; S5-S6-C7-S8 -88° | 0.058 |
| 4 | C1-O2-C3-C4 175°; O2-C3-C4-S5 -67°; C3-C4-S5-S6 -70°; C4-S5-S6-C7 -90°; S5-S6-C7-S8 83° | 0.077 |
| 5 | C1-O2-C3-C4 -178°; O2-C3-C4-S5 66°; C3-C4-S5-S6 65°; C4-S5-S6-C7 92°; S5-S6-C7-S8 -62° | 0.102 |

C[C@@H](CCl)OC(=O)COC(F)(F)F:

| conformer | shape | ΔE (eV) |
| --- | --- | --- |
| 1 | C1-C2-C3-Cl4 60°; C1-C2-O5-C6 159°; C2-O5-C6-O7 -1°; O5-C6-C8-O9 174°; C6-C8-O9-C10 -93° | 0.000 |
| 2 | C1-C2-C3-Cl4 -67°; C1-C2-O5-C6 155°; C2-O5-C6-O7 -3°; O5-C6-C8-O9 -23°; C6-C8-O9-C10 -85° | 0.005 |
| 3 | C1-C2-C3-Cl4 60°; C1-C2-O5-C6 161°; C2-O5-C6-O7 -2°; O5-C6-C8-O9 178°; C6-C8-O9-C10 180° | 0.012 |
| 4 | C1-C2-C3-Cl4 -67°; C1-C2-O5-C6 155°; C2-O5-C6-O7 3°; O5-C6-C8-O9 14°; C6-C8-O9-C10 90° | 0.012 |
| 5 | C1-C2-C3-Cl4 -67°; C1-C2-O5-C6 156°; C2-O5-C6-O7 1°; O5-C6-C8-O9 178°; C6-C8-O9-C10 -95° | 0.016 |

CC(=O)c1nccc(N(C)C)n1:

| conformer | shape | ΔE (eV) |
| --- | --- | --- |
| 1 | C1-C2-C4-N5 1°; C7-C8-N9-C10 -8° | 0.000 |
| 2 | C1-C2-C4-N5 -179°; C7-C8-N9-C10 169° | 0.059 |

OCCSCBr:

| conformer | shape | ΔE (eV) |
| --- | --- | --- |
| 1 | H7-O1-C2-C3 66°; O1-C2-C3-S4 -56°; C2-C3-S4-C5 -66°; C3-S4-C5-Br6 87° | 0.000 |
| 2 | H7-O1-C2-C3 69°; O1-C2-C3-S4 -56°; C2-C3-S4-C5 96°; C3-S4-C5-Br6 72° | 0.013 |
| 3 | H7-O1-C2-C3 -175°; O1-C2-C3-S4 67°; C2-C3-S4-C5 -84°; C3-S4-C5-Br6 -70° | 0.019 |
| 4 | H7-O1-C2-C3 -54°; O1-C2-C3-S4 67°; C2-C3-S4-C5 -155°; C3-S4-C5-Br6 -68° | 0.033 |
| 5 | H7-O1-C2-C3 70°; O1-C2-C3-S4 176°; C2-C3-S4-C5 -78°; C3-S4-C5-Br6 -69° | 0.063 |